# Calculated geometry (isolated molecules, Å, at the energy minimum)

46
C15H24BrNO5
H 2.973 3.105 1.313
C 3.845 1.143 1.272
O -0.782 -1.634 1.591
H -2.650 1.549 -1.487
H -2.314 -1.450 -1.095
H -0.218 1.986 2.370
C 3.193 2.300 2.020
H 4.706 1.526 0.722
C -2.873 -0.593 -1.476
Br -3.388 -2.020 2.465
C 2.929 0.394 0.308
H 3.539 -0.289 -0.285
C -1.997 0.678 -1.414
O -0.344 -0.381 3.419
C -0.268 -0.550 2.237
H 2.050 1.102 3.428
H -0.239 -1.052 -2.091
H -3.707 -0.119 -3.279
N -3.377 -0.940 -2.788
H 0.572 -0.014 -3.256
H -3.699 -0.433 -0.782
C 0.544 0.320 1.283
C -1.388 0.730 -0.026
C -1.516 -2.521 2.390
C 1.853 -0.427 1.019
C -2.450 -1.702 -3.613
O -0.095 0.375 -0.013
H 2.465 1.084 -0.401
H 2.245 -0.786 1.974
H 1.589 -1.307 0.433
H -1.474 -3.491 1.914
H -0.525 -1.713 -4.559
C 1.905 1.959 2.768
H 4.238 0.423 1.997
C -0.405 -0.350 -2.911
H 0.781 2.407 0.994
O -2.026 0.992 0.963
O -1.064 0.825 -2.452
H -2.994 -2.046 -4.493
H 3.919 2.704 2.729
C -1.173 -0.991 -4.053
H -1.156 -2.526 3.412
C 0.702 1.733 1.850
H 1.661 2.798 3.421
H -2.184 -2.595 -3.042
H -1.409 -0.206 -4.776
SMILES: O=C(OC1(C(=O)OCBr)CCCCCC1)[C@@H]1CNCCCO1

29
C11H14O4
C -1.494 -0.693 -1.386
H -1.073 -2.639 3.301
H 1.709 1.366 -1.985
O -0.727 -2.926 2.448
O 0.353 -0.888 2.103
H 1.741 -0.541 -0.449
H 0.682 -2.669 0.286
C -0.676 -1.797 1.650
C -0.302 -2.203 0.243
H 1.005 3.425 -2.669
C 0.123 -0.339 3.305
C -1.532 0.385 -2.252
O -0.512 2.180 -3.343
C 0.819 -0.288 -0.955
C -0.318 -1.050 -0.720
H 0.341 3.729 -4.288
C 0.642 2.959 -3.587
C 0.803 0.802 -1.825
H -1.016 -2.968 -0.063
H -2.393 -1.276 -1.228
O -0.841 -0.610 3.984
H 1.396 1.314 2.878
C -0.380 1.141 -2.475
H -2.439 0.658 -2.771
H 1.440 2.358 -4.027
H 0.926 1.143 4.593
C 1.210 0.616 3.690
H -1.616 -1.242 1.680
H 2.127 0.055 3.863
SMILES: COc1ccc(C[C@@H](O)OC(C)=O)cc1

20
C4H11BO3Si
H -0.760 1.802 0.012
C 2.157 0.595 -0.399
O 3.228 -1.185 1.068
H -5.015 0.504 -0.167
O 4.652 0.365 -0.004
C -1.783 -0.741 0.256
H -3.314 -0.752 -1.331
H 2.116 1.652 -0.121
B 3.408 -0.113 0.258
C -3.130 -0.422 -0.314
H 5.333 -0.141 0.444
H 2.284 -1.371 1.131
H 2.224 0.559 -1.492
H -3.934 0.628 1.328
O 0.971 -0.085 0.044
C -4.076 0.275 0.315
H -1.788 -0.639 1.343
Si -0.511 0.421 -0.455
H -0.572 0.413 -1.934
H -1.490 -1.766 0.018
SMILES: C=CC[SiH2]OCB(O)O

29
C12H16O
H 3.867 -0.709 -0.042
H 0.071 -2.167 -2.343
C -0.972 0.153 0.794
C -0.677 -2.653 -1.734
H 4.107 -2.406 -0.733
O -2.161 -0.018 0.992
C -1.223 2.590 1.676
C -0.925 -2.094 -0.358
H 1.693 -2.767 -0.718
H -1.300 2.738 2.750
C -1.935 -1.886 -1.449
H -0.745 -3.723 -1.865
H -0.878 4.379 0.332
H -2.012 -0.890 -1.859
H -0.442 2.232 -0.864
H 1.212 2.374 -0.241
C 0.159 2.391 0.031
H -2.868 -2.422 -1.378
H 1.647 0.091 0.475
C -0.363 3.583 0.863
C 1.184 -0.814 0.101
H 0.508 1.269 1.877
C 2.105 -1.828 -0.378
C -0.162 -0.921 0.147
H 0.431 4.015 1.470
H -2.220 2.473 1.259
H -1.220 -2.805 0.404
C -0.310 1.454 1.179
C 3.432 -1.639 -0.386
SMILES: C=C/C=C(/C(=O)C1CCC1)C1CC1